Computed bond dissociation enthalpies (gas phase, 298.15 K, ±0.02 eV)

O=CC1CC(=O)N(F)C1

bond: radicals formed, bond dissociation enthalpy (eV)
C-H: O=CC1[CH]C(=O)N(F)C1 + [H], 4.139
C-H: O=CC1[CH]N(F)C(=O)C1 + [H], 4.132
C-H: O=[C]C1CC(=O)N(F)C1 + [H], 3.909
C-H: O=C[C]1CC(=O)N(F)C1 + [H], 3.863
C-C: [CH]=O + O=C1C[CH]CN1F, 3.505
F-N: O=CC1C[N]C(=O)C1 + [F], 3.036

O=CC1CC(=O)N(O)C1

C-H: O=CC1[CH]C(=O)N(O)C1 + [H], 4.131
C-H: O=CC1[CH]N(O)C(=O)C1 + [H], 4.035
C-H: O=[C]C1CC(=O)N(O)C1 + [H], 3.905
C-H: O=C[C]1CC(=O)N(O)C1 + [H], 3.847
C-C: [CH]=O + O=C1C[CH]CN1O, 3.510
O-H: [O]N1CC(C=O)CC1=O + [H], 3.505
N-O: O=CC1C[N]C(=O)C1 + [OH], 3.028

O=CC1CC(=O)N(S)C1

C-H: O=CC1[CH]C(=O)N(S)C1 + [H], 4.156
C-H: O=CC1[CH]N(S)C(=O)C1 + [H], 4.085
C-H: O=[C]C1CC(=O)N(S)C1 + [H], 3.915
C-H: O=C[C]1CC(=O)N(S)C1 + [H], 3.865
C-C: [CH]=O + O=C1C[CH]CN1S, 3.487
S-H: O=CC1CC(=O)N([S])C1 + [H], 3.270
N-S: O=CC1C[N]C(=O)C1 + [SH], 3.085

O=CC1CC(=O)N([N+](=O)[O-])C1

C-H: O=CC1[CH]C(=O)N([N+](=O)[O-])C1 + [H], 4.124
C-H: O=CC1[CH]N([N+](=O)[O-])C(=O)C1 + [H], 4.115
C-H: O=[C]C1CC(=O)N([N+](=O)[O-])C1 + [H], 3.919
C-H: O=C[C]1CC(=O)N([N+](=O)[O-])C1 + [H], 3.851
C-C: [CH]=O + O=C1C[CH]CN1[N+](=O)[O-], 3.472
N-N: O=CC1C[N]C(=O)C1 + O=[N+][O-], 1.989

O=CC1CC(=O)N(c2ccccc2)C1

C-H: O=CC1CC(=O)N(c2cc[c]cc2)C1 + [H], 4.918
C-H: O=CC1CC(=O)N(c2c[c]ccc2)C1 + [H], 4.887
C-H: O=CC1CC(=O)N(c2[c]cccc2)C1 + [H], 4.861
C-N: O=CC1C[N]C(=O)C1 + [c]1ccccc1, 4.727
C-H: O=CC1[CH]C(=O)N(c2ccccc2)C1 + [H], 4.107
C-H: O=CC1[CH]N(c2ccccc2)C(=O)C1 + [H], 4.024
C-H: O=[C]C1CC(=O)N(c2ccccc2)C1 + [H], 3.910
C-H: O=C[C]1CC(=O)N(c2ccccc2)C1 + [H], 3.794
C-C: [CH]=O + O=C1C[CH]CN1c1ccccc1, 3.490

O=CN1CC(C(F)(F)F)CC1=O

C-F: O=CN1CC([C](F)F)CC1=O + [F], 5.523
C-N: [CH]=O + O=C1CC(C(F)(F)F)C[N]1, 4.356
C-H: O=CN1C[C](C(F)(F)F)CC1=O + [H], 4.311
C-H: O=[C]N1CC(C(F)(F)F)CC1=O + [H], 4.231
C-C: O=CN1C[CH]CC1=O + F[C](F)F, 4.201
C-H: O=CN1CC(C(F)(F)F)[CH]C1=O + [H], 4.156
C-H: O=CN1[CH]C(C(F)(F)F)CC1=O + [H], 4.110

O=CN1CC(CO)CC1=O

O-H: [O]CC1CC(=O)N(C=O)C1 + [H], 4.577
C-N: [CH]=O + O=C1CC(CO)C[N]1, 4.376
C-H: O=CN1C[C](CO)CC1=O + [H], 4.254
C-H: O=[C]N1CC(CO)CC1=O + [H], 4.207
C-H: O=CN1CC([CH]O)CC1=O + [H], 4.119
C-H: O=CN1CC(CO)[CH]C1=O + [H], 4.114
C-H: O=CN1[CH]C(CO)CC1=O + [H], 4.111
C-O: [CH2]C1CC(=O)N(C=O)C1 + [OH], 4.102
C-C: O=CN1C[CH]CC1=O + [CH2]O, 3.691

O=CN1CC(S)CC1=O

C-N: [CH]=O + O=C1CC(S)C[N]1, 4.371
C-H: O=[C]N1CC(S)CC1=O + [H], 4.216
C-H: O=CN1[CH]C(S)CC1=O + [H], 4.101
C-H: O=CN1CC(S)[CH]C1=O + [H], 4.089
C-H: O=CN1C[C](S)CC1=O + [H], 3.997
S-H: O=CN1CC([S])CC1=O + [H], 3.814
C-S: O=CN1C[CH]CC1=O + [SH], 3.102